## Electron affinities of radicals (computed, gas phase, 298.15 K, from a machine-learned potential, ±0.5 kcal/mol)

{"radical": "CC(C)CC=N[CH]C=O", "anion": "CC(C)CC=N[CH-]C=O", "electron_affinity_kcal_per_mol": 45.7}
{"radical": "COC1=C[N]C(C=O)=N1", "anion": "COc1c[n-]c(C=O)n1", "electron_affinity_kcal_per_mol": 66.8}